Computed positions (Å), relaxed molecules. Atoms in the order of the SMILES, hydrogens last

atom x y z
C1 2.58 3.20 -0.80
C2 2.80 2.27 -0.07
C3 3.06 1.14 0.81
C4 1.93 0.17 0.93
C5 0.74 0.28 0.31
C6 -0.32 -0.70 0.45
C7 -1.50 -0.60 -0.17
C8 -2.56 -1.61 -0.05
C9 -3.52 -1.85 -1.13
O10 -3.91 -1.10 0.02
H11 2.39 4.03 -1.44
H12 3.32 1.52 1.81
H13 3.95 0.61 0.46
H14 2.11 -0.69 1.57
H15 0.56 1.13 -0.34
H16 -0.13 -1.55 1.10
H17 -1.71 0.25 -0.82
H18 -2.37 -2.42 0.64
H19 -3.98 -2.82 -1.23
H20 -3.43 -1.26 -2.04

Bonds of each atom but hydrogen, with their lengths:
C1: C2 1.20, H11 1.07
C2: C1 1.20, C3 1.46
C3: C2 1.46, C4 1.49, H12 1.10, H13 1.09
C4: C3 1.49, C5 1.35, H14 1.09
C5: C4 1.35, C6 1.45, H15 1.09
C6: C5 1.45, C7 1.34, H16 1.09
C7: C6 1.34, C8 1.47, H17 1.09
C8: C7 1.47, C9 1.46, O10 1.44, H18 1.08
C9: C8 1.46, O10 1.43, H19 1.08, H20 1.09
O10: C8 1.44, C9 1.43

Double bonds: C4=C5, C6=C7
Triple bond: C1#C2

SMILES: C#CC/C=C/C=C/[C@@H]1CO1

atom x y z
O1 -2.26 -1.33 3.00
N2 -1.82 -0.65 2.08
O3 -1.64 0.55 2.11
C4 -1.47 -1.39 0.87
C5 -1.06 -0.75 -0.19
C6 -0.63 -0.04 -1.21
C7 0.77 0.38 -1.41
C8 1.81 0.08 -0.37
C9 1.30 1.48 -0.52
H10 -1.60 -2.46 0.97
H11 -1.37 0.29 -1.93
H12 1.09 0.40 -2.44
H13 1.49 -0.47 0.50
H14 2.80 -0.15 -0.72
H15 0.63 1.85 0.24
H16 1.95 2.22 -0.97

Bonds of each atom but hydrogen, with their lengths:
O1: N2 1.23
N2: O1 1.23, O3 1.21, C4 1.46
O3: N2 1.21
C4: N2 1.46, C5 1.30, H10 1.08
C5: C4 1.30, C6 1.32
C6: C5 1.32, C7 1.48, H11 1.08
C7: C6 1.48, C8 1.50, C9 1.51, H12 1.08
C8: C7 1.50, C9 1.50, H13 1.08, H14 1.07
C9: C7 1.51, C8 1.50, H15 1.08, H16 1.08

Double bonds: O1=N2, C4=C5, C5=C6

SMILES: O=[N+]([O-])C=C=CC1CC1

atom x y z
C1 -3.25 0.20 1.93
S2 -2.86 -0.99 0.69
O3 -3.33 -0.48 -0.57
O4 -3.29 -2.28 1.16
C5 -1.10 -0.98 0.65
C6 -0.40 -1.81 1.53
C7 0.99 -1.76 1.51
C8 1.66 -0.92 0.63
C9 0.95 -0.11 -0.26
C10 1.64 0.76 -1.20
C11 1.21 1.53 -2.24
C12 2.38 2.14 -2.79
C13 3.42 1.70 -2.05
O14 2.99 0.85 -1.07
C15 -0.45 -0.14 -0.24
H16 -2.82 -0.12 2.87
H17 -4.34 0.22 1.99
H18 -2.87 1.17 1.62
H19 -0.93 -2.47 2.19
H20 1.56 -2.40 2.18
H21 2.74 -0.90 0.62
H22 0.20 1.64 -2.58
H23 2.43 2.82 -3.62
H24 4.48 1.88 -2.08
H25 -1.03 0.46 -0.91

Bonds of each atom but hydrogen, with their lengths:
C1: S2 1.76, H16 1.08, H17 1.09, H18 1.09
S2: C1 1.76, O3 1.44, O4 1.44, C5 1.76
O3: S2 1.44
O4: S2 1.44
C5: S2 1.76, C6 1.40, C15 1.39
C6: C5 1.40, C7 1.39, H19 1.07
C7: C6 1.39, C8 1.39, H20 1.09
C8: C7 1.39, C9 1.40, H21 1.08
C9: C8 1.40, C10 1.45, C15 1.40
C10: C9 1.45, C11 1.36, O14 1.36
C11: C10 1.36, C12 1.43, H22 1.07
C12: C11 1.43, C13 1.35, H23 1.07
C13: C12 1.35, O14 1.37, H24 1.08
O14: C10 1.36, C13 1.37
C15: C5 1.39, C9 1.40, H25 1.07

Double bonds: S2=O3, S2=O4
Aromatic bonds: C5:C6, C5:C15, C6:C7, C7:C8, C8:C9, C9:C15, C10:C11, C10:O14, C11:C12, C12:C13, C13:O14

SMILES: CS(=O)(=O)c1cccc(-c2ccco2)c1